# Calculated bond dissociation enthalpies (isolated molecules, 298.15 K, machine-learned potential, ±2 kJ/mol)

## CS(=O)(=O)c1cc(-c2ccccc2)ccn1

bond: radicals formed, bond dissociation enthalpy (kJ/mol)
C-C: CS(=O)(=O)c1c[c]ccn1 + [c]1ccccc1 (phenyl radical), 496.4
C-H: CS(=O)(=O)c1[c]c(-c2ccccc2)ccn1 + [H] (hydrogen atom), 483.0
C-H: CS(=O)(=O)c1cc(-c2ccccc2)[c]cn1 + [H] (hydrogen atom), 475.6
C-H: CS(=O)(=O)c1cc(-c2cc[c]cc2)ccn1 + [H] (hydrogen atom), 473.6
C-H: CS(=O)(=O)c1cc(-c2c[c]ccc2)ccn1 + [H] (hydrogen atom), 472.6
C-H: CS(=O)(=O)c1cc(-c2[c]cccc2)ccn1 + [H] (hydrogen atom), 470.7
C-H: CS(=O)(=O)c1cc(-c2ccccc2)c[c]n1 + [H] (hydrogen atom), 454.7
C-H: [CH2]S(=O)(=O)c1cc(-c2ccccc2)ccn1 + [H] (hydrogen atom), 438.2
C-S: C[S](=O)=O + [c]1cc(-c2ccccc2)ccn1, 322.5
C-S: [CH3] (methyl radical) + O=[S](=O)c1cc(-c2ccccc2)ccn1, 305.7

## CC(=O)c1cccc2cc(F)[nH]c12

C-F: CC(=O)c1cccc2c[c][nH]c12 + [F] (fluorine atom), 543.3
C-H: CC(=O)c1cccc2[c]c(F)[nH]c12 + [H] (hydrogen atom), 509.9
C-H: CC(=O)c1c[c]cc2cc(F)[nH]c12 + [H] (hydrogen atom), 474.0
C-H: CC(=O)c1cc[c]c2cc(F)[nH]c12 + [H] (hydrogen atom), 473.6
C-H: CC(=O)c1[c]ccc2cc(F)[nH]c12 + [H] (hydrogen atom), 471.0
C-C: C[C]=O (acetyl radical) + Fc1cc2ccc[c]c2[nH]1, 437.6
C-H: [CH2]C(=O)c1cccc2cc(F)[nH]c12 + [H] (hydrogen atom), 404.3
N-H: CC(=O)c1cccc2c1[N]C(F)=C2 + [H] (hydrogen atom), 386.5
C-C: [CH3] (methyl radical) + O=[C]c1cccc2cc(F)[nH]c12, 363.7

## CC(CCC=O)C(=O)O

O-H: CC(CCC=O)C([O])=O + [H] (hydrogen atom), 456.3
C-O: CC([C]=O)CCC=O + [OH] (hydroxyl radical), 455.2
C-H: [CH2]C(CCC=O)C(=O)O + [H] (hydrogen atom), 427.9
C-H: CC([CH]CC=O)C(=O)O + [H] (hydrogen atom), 416.1
C-C: C[CH]CCC=O + O=[C]O, 382.2
C-H: C[C](CCC=O)C(=O)O + [H] (hydrogen atom), 382.0
C-H: CC(C[CH]C=O)C(=O)O + [H] (hydrogen atom), 377.9
C-H: CC(CC[C]=O)C(=O)O + [H] (hydrogen atom), 374.2
C-C: [CH2]CC(C)C(=O)O + [CH]=O (formyl radical), 351.7
C-C: [CH2]C(C)C(=O)O + [CH2]C=O, 349.4
C-C: [CH3] (methyl radical) + O=CCC[CH]C(=O)O, 345.8
C-C: C[CH]C(=O)O + [CH2]CC=O, 342.5

## CS(=O)Cc1ccc(Cl)cc1

C-H: CS(=O)Cc1c[c]c(Cl)cc1 + [H] (hydrogen atom), 479.1
C-H: CS(=O)Cc1[c]cc(Cl)cc1 + [H] (hydrogen atom), 471.4
C-C: [CH2]S(C)=O + Clc1cc[c]cc1, 437.4
C-H: [CH2]S(=O)Cc1ccc(Cl)cc1 + [H] (hydrogen atom), 425.8
C-Cl: CS(=O)Cc1cc[c]cc1 + [Cl] (chlorine atom), 405.9
C-H: CS(=O)[CH]c1ccc(Cl)cc1 + [H] (hydrogen atom), 380.1
C-S: [CH3] (methyl radical) + O=[S]Cc1ccc(Cl)cc1, 232.4
C-S: C[S]=O + [CH2]c1ccc(Cl)cc1, 179.2

## COC(O)(CC=O)Oc1ccccc1

C-H: COC(O)(CC=O)Oc1cc[c]cc1 + [H] (hydrogen atom), 474.6
O-H: COC([O])(CC=O)Oc1ccccc1 + [H] (hydrogen atom), 474.5
C-H: COC(O)(CC=O)Oc1[c]cccc1 + [H] (hydrogen atom), 473.6
C-H: COC(O)(CC=O)Oc1c[c]ccc1 + [H] (hydrogen atom), 470.6
C-O: COC([O])(O)CC=O + [c]1ccccc1 (phenyl radical), 436.4
C-O: CO[C](CC=O)Oc1ccccc1 + [OH] (hydroxyl radical), 433.2
C-H: [CH2]OC(O)(CC=O)Oc1ccccc1 + [H] (hydrogen atom), 413.9
C-H: COC(O)([CH]C=O)Oc1ccccc1 + [H] (hydrogen atom), 396.3
C-O: C[O] (methoxy radical) + O=CC[C](O)Oc1ccccc1, 390.3
C-O: [CH3] (methyl radical) + [O]C(O)(CC=O)Oc1ccccc1, 379.7
C-H: COC(O)(C[C]=O)Oc1ccccc1 + [H] (hydrogen atom), 378.7
C-C: [CH2]C(O)(OC)Oc1ccccc1 + [CH]=O (formyl radical), 363.1
C-C: CO[C](O)Oc1ccccc1 + [CH2]C=O, 352.3
C-O: CO[C](O)CC=O + [O]c1ccccc1 (phenoxy radical), 297.3

## O=CC1CCC(=O)C(Cc2ccccc2)C1

C-H: O=CC1CCC(=O)C(Cc2cc[c]cc2)C1 + [H] (hydrogen atom), 472.8
C-H: O=CC1CCC(=O)C(Cc2[c]cccc2)C1 + [H] (hydrogen atom), 471.0
C-H: O=CC1CCC(=O)C(Cc2c[c]ccc2)C1 + [H] (hydrogen atom), 470.9
C-C: [CH2]C1CC(C=O)CCC1=O + [c]1ccccc1 (phenyl radical), 435.5
C-H: O=CC1[CH]CC(=O)C(Cc2ccccc2)C1 + [H] (hydrogen atom), 416.1
C-H: O=CC1[CH]C(Cc2ccccc2)C(=O)CC1 + [H] (hydrogen atom), 414.8
C-H: O=CC1C[CH]C(=O)C(Cc2ccccc2)C1 + [H] (hydrogen atom), 383.9
C-H: O=[C]C1CCC(=O)C(Cc2ccccc2)C1 + [H] (hydrogen atom), 375.1
C-H: O=CC1CCC(=O)C([CH]c2ccccc2)C1 + [H] (hydrogen atom), 373.9
C-H: O=C[C]1CCC(=O)C(Cc2ccccc2)C1 + [H] (hydrogen atom), 369.2
C-H: O=CC1CCC(=O)[C](Cc2ccccc2)C1 + [H] (hydrogen atom), 368.6
C-C: [CH]=O (formyl radical) + O=C1CC[CH]CC1Cc1ccccc1, 346.3
C-C: O=CC1C[CH]C(=O)CC1 + [CH2]c1ccccc1 (benzyl radical), 294.9